Enthalpies of homolysis of NS(=O)(=O)c1ccnnc1, calculated (isolated molecules, 298.15 K, from a machine-learned potential, ±0.5 kcal/mol)

bond: radicals formed | enthalpy of homolysis (kcal/mol)
C-H: NS(=O)(=O)c1[c]cnnc1 + [H] | 113.1
C-H: NS(=O)(=O)c1[c]nncc1 + [H] | 109.7
C-H: NS(=O)(=O)c1c[c]nnc1 + [H] | 109.3
N-H: [NH]S(=O)(=O)c1ccnnc1 + [H] | 107.1
C-S: N[S](=O)=O + [c]1ccnnc1 | 80.1
N-S: [NH2] + O=[S](=O)c1ccnnc1 | 78.0